**Calculated enthalpies of homolysis (gas phase, 298.15 K, from a machine-learned potential, ±0.5 kcal/mol)**

COc1ncccc1C(C)=O

bond	radicals formed	enthalpy of homolysis (kcal/mol)
C-H	COc1nc[c]cc1C(C)=O + [H] (hydrogen atom)	114.7
C-H	COc1ncc[c]c1C(C)=O + [H] (hydrogen atom)	114.6
C-H	COc1n[c]ccc1C(C)=O + [H] (hydrogen atom)	107.9
C-O	C[O] (methoxy radical) + CC(=O)c1[c]nccc1	102.1
C-H	[CH2]Oc1ncccc1C(C)=O + [H] (hydrogen atom)	98.9
C-C	COc1[c]cccn1 + C[C]=O (acetyl radical)	98.0
C-H	[CH2]C(=O)c1cccnc1OC + [H] (hydrogen atom)	95.9
C-C	COc1ncccc1[C]=O + [CH3] (methyl radical)	85.3
C-O	[CH3] (methyl radical) + CC(=O)c1cccnc1[O]	73.5

C#CC(C)NC(=O)c1ccccc1

bond	radicals formed	enthalpy of homolysis (kcal/mol)
C-H	[C]#CC(C)NC(=O)c1ccccc1 + [H] (hydrogen atom)	133.3
C-C	[C]#C + C[CH]NC(=O)c1ccccc1	116.2
C-H	C#CC(C)NC(=O)c1cc[c]cc1 + [H] (hydrogen atom)	112.9
C-H	C#CC(C)NC(=O)c1c[c]ccc1 + [H] (hydrogen atom)	112.8
C-H	C#CC(C)NC(=O)c1[c]cccc1 + [H] (hydrogen atom)	110.8
N-H	C#CC(C)[N]C(=O)c1ccccc1 + [H] (hydrogen atom)	107.4
C-H	C#CC([CH2])NC(=O)c1ccccc1 + [H] (hydrogen atom)	103.6
C-C	C#CC(C)N[C]=O + [c]1ccccc1 (phenyl radical)	101.3
C-N	C#CC(C)[NH] + O=[C]c1ccccc1	96.7
C-H	C#C[C](C)NC(=O)c1ccccc1 + [H] (hydrogen atom)	83.9
C-N	C#C[CH]C + [NH]C(=O)c1ccccc1	81.9
C-C	C#C[CH]NC(=O)c1ccccc1 + [CH3] (methyl radical)	73.0